# Computed geometry (gas phase, Å, at the energy minimum)

31
C12H15ClN2S
N 0.1065 0.6180 1.7441
N -3.4948 0.8500 0.4068
C -2.9676 1.0739 -1.9398
H 0.0132 1.7108 -3.4388
S 3.3533 -2.4563 1.0999
H 2.3947 1.0993 0.5063
H 1.2494 -2.9541 0.0692
C 1.5800 -2.7985 1.0984
H 1.4594 -3.7402 1.6315
C -0.8080 1.2713 1.1416
Cl -2.5652 1.3542 -4.5819
H 2.6916 0.2763 2.0337
C 0.7734 -1.6933 1.7624
C 0.9094 -0.3613 1.0291
H 4.3030 -0.4692 0.2827
H -0.2827 -1.9758 1.7755
H -4.0054 0.9167 -2.1999
C -0.6926 1.5179 -2.6461
H 0.7407 1.6546 -1.0677
H 2.9690 -0.9809 -0.7479
C -1.2053 1.2357 -0.2874
H -4.3777 0.4782 0.1009
C -2.0357 1.3132 -2.9347
H 0.5697 -0.5040 -0.0043
C -2.5591 1.0365 -0.6047
H -3.1553 0.3850 1.2315
C 2.3553 0.1277 1.0065
H 1.0943 -1.5623 2.7967
C -0.2962 1.4748 -1.3172
C 3.2807 -0.8439 0.2900
H -1.3978 1.9455 1.7636

Structure: Nc1cc(Cl)ccc1/C=N\C1CCSCC1

30
C13H11BrFN3O
C 0.6784 1.2315 1.6798
C 1.2106 -0.8405 -2.0764
N -1.1357 2.1425 0.4252
C -1.7882 -1.1044 0.1420
H -2.6769 0.7871 1.7259
H 3.5072 2.7750 1.0244
H -1.7897 -3.2681 0.5848
C -0.2542 2.9101 -0.1630
Br 1.3006 0.0130 2.9801
C 1.1033 2.9407 0.0757
C 0.0755 -2.9924 -2.1083
C -0.5649 -1.1048 -0.7766
C 1.0967 -2.1481 -2.5553
H -2.5939 -0.4498 -0.2037
N 0.3817 -0.2738 -1.1803
C -1.6929 0.3827 1.9732
N 2.9502 1.9824 1.2854
H 1.8178 -2.4967 -3.2808
C 1.6079 2.0618 1.0328
H -0.0191 -4.0055 -2.4736
C -1.9628 -2.6079 -0.2626
H 1.7448 3.6108 -0.4768
H -1.5731 0.3376 3.0534
H -2.9070 -2.8556 -0.7431
F -0.7398 3.7470 -1.0835
C -0.6661 1.2923 1.3516
O -1.5845 -0.9593 1.5249
C -0.7630 -2.4196 -1.1726
H 3.2240 1.5236 2.1368
H 2.0132 -0.2115 -2.4394

Structure: Nc1cc(F)nc(CO[C@@H]2Cc3cccnc32)c1Br

32
C9H12BN5O5
N -2.6351 3.2886 2.4269
O 0.4704 -1.7822 -1.1008
N 2.2974 -1.2514 0.3644
H 3.8196 -2.4582 2.9369
C 0.2057 -0.5628 -1.8146
C -0.6415 0.4103 -1.0372
H 2.5063 -2.2550 -1.3990
N -4.6243 2.3909 1.7227
H 1.7884 -0.5179 0.8351
C 1.7092 -0.2116 -1.8445
C 1.9099 -1.4577 -0.9662
C -0.4051 -0.8355 -3.1786
O 3.6542 -3.2173 0.4709
H -3.0849 0.6672 0.3390
C -1.1900 1.5131 0.8978
H 4.2014 -3.7803 1.0150
N -0.3587 0.6357 0.1813
O 3.2680 -1.8490 2.4499
H -1.4487 0.9166 -1.5699
C -0.5996 2.5098 1.6921
O -0.8066 0.0456 -3.8873
B 3.0972 -2.1443 1.1229
C -2.5601 1.4266 0.9030
H 1.9613 0.7267 -1.3619
H -0.0966 -2.6112 -2.7430
O -0.4301 -2.1250 -3.5170
H -4.9964 2.9412 2.4786
N -1.3035 3.3642 2.4113
C -3.2490 2.3586 1.6970
H 2.1645 -0.2705 -2.8287
H -5.0984 1.5195 1.5677
H 0.4751 2.6153 1.7362

Structure: Nc1cc(/N=C/[C@@]2(C(=O)O)C[C@@H](NB(O)O)O2)cnn1